Reaction energies (calculated, gas phase, 298.15 K, from a machine-learned potential, ±0.6 kcal/mol):

| reaction | type | ΔH (kcal/mol) | Gibbs energy of reaction (kcal/mol) |
| --- | --- | --- | --- |
| C#Cc1cc(S)no1 + methane, C → acetylene, C#C + Cc1cc(S)no1 | exchange of groups with methane | 2.6 | 2.3 |
| C#Cc1cc(S)no1 + chlorine, ClCl → C#Cc1onc(S)c1Cl + hydrogen chloride, Cl | chlorination of the aromatic ring | -24.5 | -24.1 |
| C#Cc1cc(S)no1 + nitric acid, O[N+](=O)[O-] → C#Cc1onc(S)c1[N+](=O)[O-] + water, O | nitration of the aromatic ring with nitric acid | -22.4 | -20.8 |
| C#Cc1cc(S)no1 + hydrogen, [H][H] → C=Cc1cc(S)no1 | hydrogenation of the C#C bond to C=C | -45.3 | -36.4 |